Calculated positions (Å), a relaxed molecule. Atoms in the order of the SMILES, hydrogens last

[SiH3][C@@H]1C=N1

atom  x (Å)   y (Å)   z (Å)
Si1   -0.278  0.476   -1.157
C2    0.360   0.246   0.575
C3    0.251   -1.017  1.298
N4    -0.680  -0.267  1.660
H5    -1.191  -0.641  -1.462
H6    -0.998  1.758   -1.282
H7    0.845   0.475   -2.117
H8    1.060   0.973   0.978
H9    0.632   -2.003  1.508

Bonds of each atom but hydrogen, with their lengths:
Si1: C2 1.860, H5 1.475, H6 1.476, H7 1.477
C2: Si1 1.860, C3 1.459, N4 1.588, H8 1.087
C3: C2 1.459, N4 1.249, H9 1.078
N4: C2 1.588, C3 1.249